## Conformers (calculated, gas phase, atoms numbered as in the SMILES, hydrogens last, ±0.004 eV)

### CSC(=O)CCC(=O)O

{"conformer": "1", "shape": "C1-S2-C3-O4 1°; S2-C3-C5-C6 -159°; C3-C5-C6-C7 67°; C5-C6-C7-O8 7°; C6-C7-O9-H17 -179°", "relative_energy_ev": 0.000}
{"conformer": "2", "shape": "C1-S2-C3-O4 0°; S2-C3-C5-C6 167°; C3-C5-C6-C7 -67°; C5-C6-C7-O8 -12°; C6-C7-O9-H17 179°", "relative_energy_ev": 0.000}
{"conformer": "3", "shape": "C1-S2-C3-O4 0°; S2-C3-C5-C6 -180°; C3-C5-C6-C7 180°; C5-C6-C7-O8 1°; C6-C7-O9-H17 -180°", "relative_energy_ev": 0.035}
{"conformer": "4", "shape": "C1-S2-C3-O4 -2°; S2-C3-C5-C6 170°; C3-C5-C6-C7 -62°; C5-C6-C7-O8 158°; C6-C7-O9-H17 -179°", "relative_energy_ev": 0.064}
{"conformer": "5", "shape": "C1-S2-C3-O4 2°; S2-C3-C5-C6 -155°; C3-C5-C6-C7 -176°; C5-C6-C7-O8 -120°; C6-C7-O9-H17 180°", "relative_energy_ev": 0.081}

17
CSC(=O)CCC(=O)O conformer 1, 0.000 eV
C -2.06 2.49 0.73
S -0.76 1.60 1.58
C -0.63 0.22 0.49
O -1.29 0.10 -0.51
C 0.37 -0.83 0.96
C 0.82 -1.71 -0.19
C 1.63 -0.93 -1.19
O 2.00 0.21 -1.05
O 1.93 -1.67 -2.27
H -1.74 2.74 -0.28
H -2.97 1.89 0.68
H -2.24 3.40 1.30
H -0.13 -1.43 1.72
H 1.21 -0.33 1.43
H -0.03 -2.14 -0.71
H 1.43 -2.53 0.17
H 2.45 -1.10 -2.85

17
CSC(=O)CCC(=O)O conformer 2, 0.000 eV
C -1.61 -2.07 2.05
S -0.80 -0.47 2.24
C -0.61 -0.07 0.53
O -0.98 -0.81 -0.36
C 0.02 1.28 0.29
C 0.46 1.44 -1.16
C 1.59 0.51 -1.50
O 2.24 -0.12 -0.71
O 1.82 0.48 -2.82
H -2.55 -1.96 1.52
H -1.78 -2.45 3.05
H -0.96 -2.74 1.50
H 0.87 1.39 0.97
H -0.71 2.04 0.55
H 0.80 2.45 -1.35
H -0.37 1.24 -1.84
H 2.56 -0.13 -2.95

17
CSC(=O)CCC(=O)O conformer 3, 0.035 eV
C -1.35 0.83 -3.33
S -1.03 -0.59 -2.27
C -0.35 0.27 -0.88
O -0.22 1.47 -0.85
C 0.05 -0.65 0.25
C 0.63 0.12 1.42
C 1.01 -0.80 2.55
O 0.91 -1.99 2.55
O 1.51 -0.11 3.59
H -1.78 0.44 -4.25
H -0.42 1.35 -3.54
H -2.05 1.50 -2.85
H 0.77 -1.38 -0.13
H -0.82 -1.23 0.55
H -0.09 0.85 1.80
H 1.50 0.69 1.12
H 1.73 -0.76 4.27

17
CSC(=O)CCC(=O)O conformer 4, 0.064 eV
C 1.81 -0.27 -2.68
S 1.21 -1.39 -1.41
C 0.03 -0.33 -0.65
O -0.15 0.81 -1.00
C -0.74 -0.98 0.48
C -1.57 0.03 1.26
C -0.77 1.11 1.93
O -1.21 2.18 2.27
O 0.51 0.74 2.18
H 0.99 0.02 -3.33
H 2.25 0.61 -2.22
H 2.56 -0.81 -3.25
H -0.04 -1.51 1.12
H -1.39 -1.74 0.03
H -2.13 -0.48 2.04
H -2.29 0.53 0.61
H 0.92 1.49 2.62

### CSC(=O)CCC(C)=O

{"conformer": "1", "shape": "C1-S2-C3-O4 -1°; S2-C3-C5-C6 163°; C3-C5-C6-C7 -66°; C5-C6-C7-C8 166°", "relative_energy_ev": 0.000}
{"conformer": "2", "shape": "C1-S2-C3-O4 1°; S2-C3-C5-C6 177°; C3-C5-C6-C7 -67°; C5-C6-C7-C8 154°", "relative_energy_ev": 0.000}
{"conformer": "3", "shape": "C1-S2-C3-O4 -2°; S2-C3-C5-C6 177°; C3-C5-C6-C7 67°; C5-C6-C7-C8 -148°", "relative_energy_ev": 0.001}
{"conformer": "4", "shape": "C1-S2-C3-O4 0°; S2-C3-C5-C6 180°; C3-C5-C6-C7 180°; C5-C6-C7-C8 180°", "relative_energy_ev": 0.046}

19
CSC(=O)CCC(C)=O conformer 1, 0.000 eV
C 3.07 0.11 -2.00
S 2.77 0.43 -0.26
C 1.16 -0.29 -0.13
O 0.58 -0.78 -1.07
C 0.59 -0.26 1.27
C -0.91 -0.50 1.25
C -1.65 0.63 0.56
C -3.09 0.35 0.19
O -1.12 1.69 0.33
H 4.05 0.52 -2.23
H 3.06 -0.95 -2.19
H 2.31 0.61 -2.60
H 0.83 0.70 1.73
H 1.10 -1.04 1.85
H -1.15 -1.44 0.75
H -1.30 -0.57 2.27
H -3.59 1.27 -0.08
H -3.61 -0.14 1.01
H -3.09 -0.34 -0.66

19
CSC(=O)CCC(C)=O conformer 2, 0.000 eV
C -0.48 -1.54 -3.26
S -1.26 -0.07 -2.57
C -0.27 0.09 -1.12
O 0.64 -0.66 -0.86
C -0.65 1.27 -0.25
C 0.21 1.31 1.00
C -0.07 0.12 1.91
C 1.04 -0.30 2.83
O -1.15 -0.43 1.90
H 0.57 -1.36 -3.42
H -0.61 -2.38 -2.58
H -0.98 -1.74 -4.21
H -0.53 2.18 -0.83
H -1.70 1.18 0.01
H 1.27 1.32 0.75
H -0.00 2.21 1.58
H 1.47 0.56 3.33
H 0.68 -1.02 3.55
H 1.83 -0.75 2.22

19
CSC(=O)CCC(C)=O conformer 3, 0.001 eV
C 1.07 -3.22 -1.26
S -0.56 -2.46 -1.36
C -0.25 -1.05 -0.35
O 0.81 -0.85 0.20
C -1.44 -0.11 -0.22
C -1.12 1.03 0.73
C -0.05 1.94 0.16
C 0.86 2.60 1.16
O 0.05 2.13 -1.03
H 1.32 -3.44 -0.22
H 1.02 -4.14 -1.83
H 1.82 -2.56 -1.68
H -1.66 0.28 -1.22
H -2.30 -0.69 0.10
H -2.01 1.64 0.88
H -0.81 0.65 1.70
H 1.50 1.84 1.60
H 1.47 3.36 0.67
H 0.28 3.05 1.97

19
CSC(=O)CCC(C)=O conformer 4, 0.046 eV
C -1.83 0.78 -3.62
S -2.07 -0.30 -2.20
C -0.68 0.23 -1.24
O 0.09 1.08 -1.62
C -0.55 -0.49 0.08
C 0.65 -0.02 0.87
C 0.80 -0.73 2.20
C 1.97 -0.32 3.05
O 0.01 -1.57 2.56
H -2.64 0.55 -4.32
H -0.87 0.58 -4.08
H -1.88 1.82 -3.31
H -0.49 -1.56 -0.11
H -1.47 -0.34 0.65
H 1.57 -0.16 0.30
H 0.60 1.06 1.05
H 2.90 -0.48 2.50
H 1.98 -0.89 3.97
H 1.91 0.75 3.27

### CSC(=O)CN

{"conformer": "1", "shape": "C1-S2-C3-O4 0°; S2-C3-C5-N6 180°; C3-C5-N6-H12 59°", "relative_energy_ev": 0.000}
{"conformer": "2", "shape": "C1-S2-C3-O4 4°; S2-C3-C5-N6 -154°; C3-C5-N6-H12 -42°", "relative_energy_ev": 0.051}
{"conformer": "3", "shape": "C1-S2-C3-O4 -3°; S2-C3-C5-N6 -62°; C3-C5-N6-H12 -177°", "relative_energy_ev": 0.151}

13
CSC(=O)CN conformer 1, 0.000 eV
C -0.63 -1.39 -2.09
S -0.62 0.31 -1.50
C 0.04 0.03 0.12
O 0.34 -1.07 0.52
C 0.20 1.30 0.94
N 0.73 1.10 2.27
H 0.38 -1.79 -2.09
H -1.02 -1.37 -3.10
H -1.26 -2.00 -1.45
H 0.85 1.98 0.38
H -0.78 1.78 1.00
H 1.64 0.67 2.22
H 0.14 0.45 2.78

13
CSC(=O)CN conformer 2, 0.051 eV
C 0.34 2.22 1.35
S -0.75 0.80 1.23
C 0.06 -0.06 -0.08
O 1.09 0.32 -0.58
C -0.68 -1.29 -0.55
N 0.26 -2.23 -1.13
H 0.34 2.77 0.41
H -0.05 2.84 2.15
H 1.35 1.89 1.58
H -1.21 -1.74 0.29
H -1.45 -0.92 -1.25
H 0.93 -1.73 -1.69
H -0.22 -2.89 -1.72

13
CSC(=O)CN conformer 3, 0.151 eV
C -2.14 0.14 -1.31
S -0.48 0.74 -0.94
C -0.19 -0.18 0.55
O -1.03 -0.90 1.05
C 1.18 0.05 1.14
N 2.22 -0.39 0.21
H -2.12 -0.94 -1.42
H -2.44 0.61 -2.24
H -2.82 0.41 -0.51
H 1.25 1.10 1.43
H 1.24 -0.56 2.04
H 3.13 -0.27 0.63
H 2.20 0.18 -0.63

### CSC(=O)COC(C)=O

{"conformer": "1", "shape": "C1-S2-C3-O4 -2°; S2-C3-C5-O6 -8°; C3-C5-O6-C7 -86°; C5-O6-C7-C8 177°", "relative_energy_ev": 0.000}
{"conformer": "2", "shape": "C1-S2-C3-O4 -1°; S2-C3-C5-O6 173°; C3-C5-O6-C7 -72°; C5-O6-C7-C8 173°", "relative_energy_ev": 0.021}
{"conformer": "3", "shape": "C1-S2-C3-O4 1°; S2-C3-C5-O6 -10°; C3-C5-O6-C7 156°; C5-O6-C7-C8 -179°", "relative_energy_ev": 0.041}
{"conformer": "4", "shape": "C1-S2-C3-O4 4°; S2-C3-C5-O6 -158°; C3-C5-O6-C7 -168°; C5-O6-C7-C8 -180°", "relative_energy_ev": 0.112}
{"conformer": "5", "shape": "C1-S2-C3-O4 -2°; S2-C3-C5-O6 -87°; C3-C5-O6-C7 -180°; C5-O6-C7-C8 -180°", "relative_energy_ev": 0.141}

17
CSC(=O)COC(C)=O conformer 1, 0.000 eV
C -1.58 -0.40 -2.67
S -0.67 -0.74 -1.16
C 0.48 0.60 -1.29
O 0.51 1.37 -2.21
C 1.47 0.70 -0.14
O 1.19 -0.20 0.91
C 0.30 0.25 1.84
C 0.02 -0.81 2.86
O -0.18 1.35 1.80
H -2.37 -1.16 -2.74
H -2.02 0.59 -2.63
H -0.92 -0.47 -3.53
H 1.47 1.73 0.21
H 2.45 0.43 -0.53
H -0.64 -0.41 3.62
H 0.95 -1.16 3.30
H -0.45 -1.66 2.37

17
CSC(=O)COC(C)=O conformer 2, 0.021 eV
C -0.82 0.98 -3.27
S -0.08 -0.53 -2.62
C -0.39 -0.23 -0.90
O -0.93 0.76 -0.48
C 0.06 -1.38 -0.02
O -0.06 -1.05 1.35
C 0.85 -0.15 1.78
C 0.56 0.28 3.19
O 1.75 0.25 1.09
H -0.67 0.95 -4.35
H -1.88 1.01 -3.04
H -0.32 1.84 -2.85
H 1.09 -1.65 -0.27
H -0.59 -2.24 -0.18
H 1.43 0.77 3.61
H 0.27 -0.58 3.79
H -0.28 0.97 3.17

17
CSC(=O)COC(C)=O conformer 3, 0.041 eV
C 0.81 -3.21 -1.00
S 0.66 -1.68 -0.08
C -0.52 -0.90 -1.13
O -0.99 -1.42 -2.11
C -0.91 0.51 -0.75
O -0.38 0.83 0.53
C -0.19 2.15 0.78
C 0.39 2.35 2.14
O -0.48 3.01 -0.01
H 1.13 -3.01 -2.02
H 1.55 -3.82 -0.48
H -0.15 -3.73 -1.03
H -0.53 1.20 -1.50
H -2.00 0.58 -0.74
H -0.29 1.95 2.89
H 1.33 1.80 2.22
H 0.57 3.40 2.30

17
CSC(=O)COC(C)=O conformer 4, 0.112 eV
C 3.27 -1.53 1.40
S 1.81 -2.05 0.48
C 0.95 -0.50 0.48
O 1.42 0.52 0.93
C -0.44 -0.62 -0.10
O -0.85 0.66 -0.54
C -2.16 0.76 -0.84
C -2.49 2.14 -1.31
O -2.93 -0.16 -0.75
H 3.80 -0.76 0.85
H 2.98 -1.16 2.38
H 3.89 -2.42 1.51
H -1.11 -0.99 0.68
H -0.45 -1.34 -0.92
H -2.18 2.87 -0.56
H -1.95 2.36 -2.22
H -3.56 2.22 -1.48

### CSC(=O)C[S@](C)=O

{"conformer": "1", "shape": "C1-S2-C3-O4 -1°; S2-C3-C5-S6 -108°; C3-C5-S6-C7 -78°", "relative_energy_ev": 0.000}
{"conformer": "2", "shape": "C1-S2-C3-O4 -1°; S2-C3-C5-S6 -102°; C3-C5-S6-C7 -76°", "relative_energy_ev": 0.000}
{"conformer": "3", "shape": "C1-S2-C3-O4 2°; S2-C3-C5-S6 101°; C3-C5-S6-C7 67°", "relative_energy_ev": 0.013}
{"conformer": "4", "shape": "C1-S2-C3-O4 0°; S2-C3-C5-S6 122°; C3-C5-S6-C7 -61°", "relative_energy_ev": 0.022}
{"conformer": "5", "shape": "C1-S2-C3-O4 0°; S2-C3-C5-S6 -117°; C3-C5-S6-C7 180°", "relative_energy_ev": 0.059}

16
CSC(=O)C[S@](C)=O conformer 1, 0.000 eV
C 0.35 -1.83 2.66
S 1.29 -0.53 1.84
C 0.43 -0.51 0.30
O -0.49 -1.25 0.05
C 0.94 0.54 -0.65
S -0.25 1.92 -0.82
C -1.39 1.07 -1.91
O 0.44 2.94 -1.63
H 0.42 -2.75 2.09
H -0.69 -1.53 2.75
H 0.79 -1.96 3.64
H 1.85 1.02 -0.29
H 1.11 0.12 -1.64
H -1.73 0.15 -1.44
H -0.86 0.86 -2.85
H -2.22 1.75 -2.09

16
CSC(=O)C[S@](C)=O conformer 2, 0.000 eV
C -0.71 -0.62 -3.08
S -1.41 0.36 -1.75
C -0.54 -0.35 -0.40
O 0.25 -1.26 -0.52
C -0.85 0.30 0.92
S 0.49 1.43 1.44
C 1.64 0.16 1.97
O 0.00 2.10 2.66
H 0.37 -0.50 -3.10
H -1.15 -0.25 -4.00
H -0.96 -1.67 -2.94
H -1.73 0.94 0.87
H -0.98 -0.45 1.71
H 1.84 -0.51 1.14
H 2.55 0.67 2.29
H 1.19 -0.37 2.80

16
CSC(=O)C[S@](C)=O conformer 3, 0.013 eV
C -1.26 0.40 2.72
S -1.85 0.41 1.02
C -0.54 -0.47 0.28
O 0.41 -0.92 0.89
C -0.67 -0.60 -1.22
S 0.38 0.61 -2.10
C 1.97 -0.06 -1.62
O 0.23 1.91 -1.41
H -2.02 0.90 3.32
H -0.32 0.94 2.78
H -1.13 -0.62 3.06
H -1.69 -0.39 -1.55
H -0.37 -1.60 -1.54
H 2.09 -1.05 -2.05
H 2.06 -0.08 -0.54
H 2.71 0.62 -2.06

16
CSC(=O)C[S@](C)=O conformer 4, 0.022 eV
C 1.58 0.02 2.50
S 1.58 -0.51 0.78
C 0.57 0.76 0.10
O 0.11 1.66 0.76
C 0.32 0.61 -1.38
S -1.46 0.51 -1.75
C -1.79 -0.97 -0.79
O -1.53 0.11 -3.17
H 2.19 -0.69 3.04
H 2.01 1.01 2.57
H 0.57 0.03 2.88
H 0.78 -0.28 -1.80
H 0.67 1.50 -1.90
H -2.82 -1.24 -0.99
H -1.12 -1.77 -1.12
H -1.66 -0.76 0.27

### CSCC(=O)C#N

{"conformer": "1", "shape": "C1-S2-C3-C4 68°; S2-C3-C4-O5 -100°", "relative_energy_ev": 0.000}
{"conformer": "2", "shape": "C1-S2-C3-C4 -96°; S2-C3-C4-O5 -114°", "relative_energy_ev": 0.049}
{"conformer": "3", "shape": "C1-S2-C3-C4 67°; S2-C3-C4-O5 -3°", "relative_energy_ev": 0.086}

12
CSCC(=O)C#N conformer 1, 0.000 eV
C 1.31 -1.39 -0.15
S 1.43 0.41 -0.08
C -0.18 0.83 -0.77
C -1.21 0.42 0.23
O -1.87 -0.59 0.16
C -1.35 1.31 1.40
N -1.49 2.04 2.29
H 1.20 -1.73 -1.17
H 2.24 -1.77 0.27
H 0.47 -1.75 0.45
H -0.36 0.32 -1.71
H -0.18 1.91 -0.91

12
CSCC(=O)C#N conformer 2, 0.049 eV
C 0.85 -1.31 -1.00
S 1.50 -0.12 0.19
C 0.05 0.17 1.23
C -0.68 1.40 0.75
O -0.79 2.42 1.38
C -1.25 1.30 -0.61
N -1.72 1.17 -1.66
H 0.07 -0.87 -1.61
H 1.70 -1.58 -1.63
H 0.49 -2.19 -0.48
H 0.37 0.34 2.25
H -0.60 -0.71 1.18

12
CSCC(=O)C#N conformer 3, 0.086 eV
C -0.08 1.08 -1.76
S 1.39 0.32 -1.04
C 0.77 -0.02 0.61
C -0.32 -1.07 0.68
O -0.83 -1.63 -0.25
C -0.76 -1.36 2.06
N -1.08 -1.55 3.16
H 0.21 1.42 -2.75
H -0.88 0.36 -1.85
H -0.40 1.94 -1.17
H 1.61 -0.37 1.21
H 0.39 0.88 1.09